# Computed isomers of C6H9F3NO2P (gas phase, 298.15 K, ±0.2 kcal/mol)

| isomer | ΔH relative to the lowest isomer listed (kcal/mol) |
| --- | --- |
| CP(C)/C=N\OC(=O)CC(F)(F)F | 0.1 |
| CP(C)/C=N/OC(=O)CC(F)(F)F | 0.0 |